**Electron affinities of radicals, calculated (gas phase, 298.15 K, machine-learned potential, ±0.5 kcal/mol)**

radical,anion,electron affinity (kcal/mol)
C#CC(=CC=C)C(=O)CC[O],C#CC(=CC=C)C(=O)CC[O-],51.8
C#CC(=CC=C)C(=O)[CH]CO,C#CC(=CC=C)C(=O)[CH-]CO,58.5
O=C[CH]C(=O)c1ccco1,O=C[CH-]C(=O)c1ccco1,67.8
O=C[CH]C(=O)c1ccccc1,O=C[CH-]C(=O)c1ccccc1,71.7
[C]#CCC(=CC=C)C(=O)c1ccc(F)cc1,[C-]#CCC(=CC=C)C(=O)c1ccc(F)cc1,76.7
[C]#CC(=CC=C)C(=O)C(=C)C,[C-]#CC(=CC=C)C(=O)C(=C)C,78.7
[C]#CC(=CC=C)C(=O)c1ccc(OC)cc1,[C-]#CC(=CC=C)C(=O)c1ccc(OC)cc1,79.2
[C]#CC(C=O)=CC=C,[C-]#CC(C=O)=CC=C,81.1
[C]#CC(=CC=C)C(=O)CCO,[C-]#CC(=CC=C)C(=O)CCO,83.3
[C]#CC(=O)C(C=O)=CC=C,[C-]#CC(=O)C(C=O)=CC=C,92.9